# Electron affinities of radicals, calculated (gas phase, 298.15 K, from a machine-learned potential, ±1.9 kJ/mol)

radical: anion; electron affinity (kJ/mol)
CCCCCC[S]: CCCCCC[S-]; 194.7
CC(C)CCCC[S]: CC(C)CCCC[S-]; 198.7
CCC[CH]C(=O)OO: CCC[CH-]C(=O)OO; 206.2
CCC[CH]C(=O)N=[N+]=[N-]: CCC[CH-]C(=O)N=[N+]=[N-]; 211.1
CCCCC(=O)O[O]: CCCCC(=O)O[O-]; 232.0
CCCCP([O])(=O)O: CCCCP(=O)([O-])O; 400.7
CCCCCP([O])(=O)O: CCCCCP(=O)([O-])O; 404.1